**Computed bond dissociation enthalpies (gas phase, 298.15 K, ±0.6 kcal/mol)**

C=CC(N=C=O)C(F)F

bond	radicals formed	bond dissociation enthalpy (kcal/mol)
C-C	[CH]=C + O=C=N[CH]C(F)F	95.1
C-N	C=C[CH]C(F)F + [N]=C=O	77.6
C-C	C=C[CH]N=C=O + F[CH]F	74.6
C-F	C=CC([CH]F)N=C=O + [F]	121.0
C-H	[CH]=CC(N=C=O)C(F)F + [H]	112.1
C-H	C=[C]C(N=C=O)C(F)F + [H]	111.0
C-H	C=C[C](N=C=O)C(F)F + [H]	80.4
C-H	C=CC(N=C=O)[C](F)F + [H]	103.6

CN(CO)C(=O)Cc1ccccc1

bond	radicals formed	bond dissociation enthalpy (kcal/mol)
C-N	[CH3] + O=C(Cc1ccccc1)[N]CO	90.4
C-N	C[N]C(=O)Cc1ccccc1 + [CH2]O	92.0
C-O	[CH2]N(C)C(=O)Cc1ccccc1 + [OH]	92.0
C-N	C[N]CO + O=[C]Cc1ccccc1	93.3
C-C	CN([C]=O)CO + [CH2]c1ccccc1	75.3
C-C	[CH2]C(=O)N(C)CO + [c]1ccccc1	99.9
C-H	[CH2]N(CO)C(=O)Cc1ccccc1 + [H]	93.5
C-H	CN([CH]O)C(=O)Cc1ccccc1 + [H]	92.7
O-H	CN(C[O])C(=O)Cc1ccccc1 + [H]	107.6
C-H	CN(CO)C(=O)[CH]c1ccccc1 + [H]	87.8
C-H	CN(CO)C(=O)Cc1[c]cccc1 + [H]	112.8
C-H	CN(CO)C(=O)Cc1c[c]ccc1 + [H]	113.0
C-H	CN(CO)C(=O)Cc1cc[c]cc1 + [H]	113.2

C=CC(OC=C[N+](=O)[O-])c1ccccc1

bond	radicals formed	bond dissociation enthalpy (kcal/mol)
C-C	[CH]=C + O=[N+]([O-])C=CO[CH]c1ccccc1	88.3
C-O	C=C[CH]c1ccccc1 + [O]C=C[N+](=O)[O-]	48.8
C-O	C=CC([O])c1ccccc1 + [CH]=C[N+](=O)[O-]	105.3
C-C	C=C[CH]OC=C[N+](=O)[O-] + [c]1ccccc1	87.4
C-H	[CH]=CC(OC=C[N+](=O)[O-])c1ccccc1 + [H]	111.5
C-H	C=[C]C(OC=C[N+](=O)[O-])c1ccccc1 + [H]	110.4
C-H	C=C[C](OC=C[N+](=O)[O-])c1ccccc1 + [H]	78.0
C-H	C=CC(O[C]=C[N+](=O)[O-])c1ccccc1 + [H]	110.4
C-H	C=CC(OC=[C][N+](=O)[O-])c1ccccc1 + [H]	116.6
C-H	C=CC(OC=C[N+](=O)[O-])c1[c]cccc1 + [H]	113.3
C-H	C=CC(OC=C[N+](=O)[O-])c1c[c]ccc1 + [H]	112.7
C-H	C=CC(OC=C[N+](=O)[O-])c1cc[c]cc1 + [H]	112.8
C-N	[CH]=COC(C=C)c1ccccc1 + O=[N+][O-]	73.1